Bonds broken and formed, calculated (isolated molecules, 298.15 K, bond dissociation enthalpies in kcal/mol, ±0.5 kcal/mol):

COOCCCN + hydrogen chloride (Cl) -> NCl + CCCOOC
Broken: N-C in COOCCCN 85.4, Cl-H in hydrogen chloride (Cl) 103.0
Formed: N-Cl in NCl 61.3, C-H in CCCOOC 101.1
ΔH = 188.4 - 162.4 = 26.0 kcal/mol

C[Si](C)(C)CC(C=O)CC#N + hydrogen peroxide (OO) -> N#CCO + C[Si](C)(C)CC(O)C=O
Broken: C-C in C[Si](C)(C)CC(C=O)CC#N 67.8, O-O in hydrogen peroxide (OO) 50.1
Formed: C-O in N#CCO 83.3, C-O in C[Si](C)(C)CC(O)C=O 83.6
ΔH = 117.9 - 166.9 = -49.0 kcal/mol